**Calculated enthalpies of isomers (gas phase, 298.15 K)**

C18H25N5O (±1.4 kJ/mol)

isomer: enthalpy above the lowest of these (kJ/mol)
C[C@H](C1CCNCC1)[C@]1(C#N)Cc2nc(N)ccc2[C@H](/C=N/O)C1: 11.3
C[C@H](C1CCNCC1)[C@]1(C#N)Cc2nc(N)ccc2[C@@H](/C=N\O)C1: 0.5
C[C@H](C1CCNCC1)[C@]1(C#N)Cc2nc(N)ccc2[C@H](/C=N\O)C1: 0.0

C10H10F2O3 (±3 kJ/mol)

C=C[C@H](OC(=O)Cc1ccco1)C(F)F: 71.5
C=C[C@H](OC(=O)CC(F)F)c1ccco1: 68.8
O=C(COc1ccccc1)OCC(F)F: 3.4
O=C(CC(F)F)[C@H](O)Oc1ccccc1: 0.0

C14H12F4N2O2 (±4 kJ/mol)

C#CN(C(=O)c1cnccc1C(F)(F)F)[C@]1(F)CCCOC1: 134.2
C#Cc1cc2c(c(F)n1)C[C@](CC(F)(F)F)(C(=O)OCC)N2: 0.0

C9H15NO3 (±1 kJ/mol)

COC(=O)[C@H]1C[C@H](CN)CCC1=O: 1.0
COC(=O)[C@H]1C[C@@H](CN)CCC1=O: 0.0

C12H14N10O2 (±1.4 kJ/mol)

CC(=O)/C(=C(\C=N/O)n1nnnc1C(C)(C)C)n1nnnc1C#N: 13.6
CC(=O)/C(=C(\C=N\O)n1nnnc1C(C)(C)C)n1nnnc1C#N: 9.6
CC(=O)/C(=C(/C=N\O)n1nnnc1C(C)(C)C)n1nnnc1C#N: 9.0
CC(=O)/C(=C(/C=N/O)n1nnnc1C(C)(C)C)n1nnnc1C#N: 0.0

C7H11F3O4S (±1 kJ/mol)

CS(=O)(=O)[C@H]1C[C@@H](OC(F)(F)F)CCO1: 5.5
CS(=O)(=O)[C@H]1C[C@H](OC(F)(F)F)CCO1: 0.0